Computed geometry and vibrations of CS[C@@H]1CC[C@H]1C1CC1, C8H14S (isolated molecules, Å, at the energy minimum)

23
CS[C@@H]1CC[C@H]1C1CC1
C -2.8299 -0.1338 0.6405
S -2.2673 0.9871 -0.6545
C -0.5776 1.2462 -0.1170
C 0.2250 2.3089 -0.8907
C 1.4775 1.4290 -0.6848
C 0.5375 0.2229 -0.4509
C 0.9054 -0.8173 0.5558
C 1.7517 -1.9841 0.1296
C 0.2990 -2.1901 0.4611
H -2.7761 0.3511 1.6133
H -3.8667 -0.3797 0.4240
H -2.2392 -1.0464 0.6499
H -0.5744 1.4685 0.9531
H -0.0746 2.3276 -1.9384
H 0.2248 3.3216 -0.4965
H 2.0015 1.6949 0.2334
H 2.1940 1.3602 -1.4997
H 0.3003 -0.2490 -1.4082
H 1.0848 -0.4416 1.5563
H 2.4880 -2.3628 0.8214
H 2.0369 -2.0308 -0.9112
H 0.0560 -2.7089 1.3758
H -0.3767 -2.3733 -0.3621

Vibrational wavenumbers, cm⁻¹: 56, 82, 96, 153, 161, 191, 216, 302, 338, 393, 456, 568, 729, 746, 780, 811, 831, 898, 921, 925, 941, 970, 976, 988, 1003, 1028, 1048, 1075, 1105, 1112, 1136, 1177, 1203, 1216, 1224, 1248, 1250, 1256, 1273, 1301, 1332, 1357, 1448, 1473, 1476, 1487, 1492, 1506, 1519, 3036, 3044, 3046, 3061, 3066, 3122, 3132, 3135, 3138, 3142, 3147, 3148, 3226, 3240
Zero-point energy: 532 kJ/mol
Entropy at 298.15 K (vibrations below 60 cm^-1 counted as 60): 416.9 J/(mol K)
Rotational constants (GHz): 1.776, 1.085, 0.725